**Calculated electron affinities of radicals (gas phase, 298.15 K, ±0.02 eV)**

radical: anion; electron affinity (eV)
COC([O])CC1CCC1: COC([O-])CC1CCC1; 2.403